Calculated conformers (gas phase, atoms numbered as in the SMILES, hydrogens last, ±0.4 kJ/mol)

C=C[C@H](O/C=C/CN)c1ccc([N+](=O)[O-])cc1:

conformer,shape,energy above the lowest (kJ/mol)
1,C1-C2-C3-O4 -125°; C2-C3-O4-C5 165°; C3-O4-C5-C6 4°; C5-C6-C7-N8 -10°; C6-C7-N8-H26 172°,0.00
2,C1-C2-C3-O4 -133°; C2-C3-O4-C5 76°; C3-O4-C5-C6 0°; C5-C6-C7-N8 -115°; C6-C7-N8-H26 52°,0.48
3,C1-C2-C3-O4 5°; C2-C3-O4-C5 82°; C3-O4-C5-C6 -7°; C5-C6-C7-N8 115°; C6-C7-N8-H26 65°,1.54
4,C1-C2-C3-O4 -125°; C2-C3-O4-C5 167°; C3-O4-C5-C6 2°; C5-C6-C7-N8 -108°; C6-C7-N8-H26 -53°,2.41
5,C1-C2-C3-O4 0°; C2-C3-O4-C5 169°; C3-O4-C5-C6 158°; C5-C6-C7-N8 -9°; C6-C7-N8-H26 172°,4.16

C=C[C@H](O/C=C\CN)c1ccc([N+](=O)[O-])cc1:

conformer,shape,energy above the lowest (kJ/mol)
1,C1-C2-C3-O4 -122°; C2-C3-O4-C5 69°; C3-O4-C5-C6 -163°; C5-C6-C7-N8 132°; C6-C7-N8-H26 -65°,0.00
2,C1-C2-C3-O4 -122°; C2-C3-O4-C5 70°; C3-O4-C5-C6 167°; C5-C6-C7-N8 -115°; C6-C7-N8-H26 55°,0.95
3,C1-C2-C3-O4 -124°; C2-C3-O4-C5 170°; C3-O4-C5-C6 160°; C5-C6-C7-N8 108°; C6-C7-N8-H26 59°,1.14
4,C1-C2-C3-O4 1°; C2-C3-O4-C5 172°; C3-O4-C5-C6 178°; C5-C6-C7-N8 119°; C6-C7-N8-H26 62°,1.23
5,C1-C2-C3-O4 -124°; C2-C3-O4-C5 170°; C3-O4-C5-C6 -170°; C5-C6-C7-N8 131°; C6-C7-N8-H26 -66°,1.71

C=C[C@H](O/C=C/CN)c1ccncc1:

conformer,shape,energy above the lowest (kJ/mol)
1,C1-C2-C3-O4 -1°; C2-C3-O4-C5 166°; C3-O4-C5-C6 2°; C5-C6-C7-N8 121°; C6-C7-N8-H23 177°,0.00
2,C1-C2-C3-O4 -125°; C2-C3-O4-C5 167°; C3-O4-C5-C6 2°; C5-C6-C7-N8 -115°; C6-C7-N8-H23 51°,0.13
3,C1-C2-C3-O4 -126°; C2-C3-O4-C5 166°; C3-O4-C5-C6 2°; C5-C6-C7-N8 -122°; C6-C7-N8-H23 63°,0.33
4,C1-C2-C3-O4 -124°; C2-C3-O4-C5 165°; C3-O4-C5-C6 3°; C5-C6-C7-N8 112°; C6-C7-N8-H23 -53°,1.17
5,C1-C2-C3-O4 4°; C2-C3-O4-C5 83°; C3-O4-C5-C6 -9°; C5-C6-C7-N8 -118°; C6-C7-N8-H23 64°,4.40